Distorted molecules, calculated forces (hartree/bohr, ±0.00018) and positions (bohr). Atoms in the order of the SMILES, hydrogens last

## NC(=O)COC(=O)OCC1CC1

Energy above the relaxed shape: 0.2573 hartree

N1: force (0.0019, 0.0115, -0.0475); at (0.512, -2.748, 7.306)
C2: force (0.0871, -0.0594, 0.1999); at (2.828, -2.386, 6.424)
O3: force (-0.0681, 0.0231, -0.0798); at (4.701, -2.717, 8.139)
C4: force (-0.0690, 0.0442, -0.0897); at (3.483, -2.030, 3.949)
O5: force (-0.0067, 0.0005, 0.0107); at (1.046, -1.953, 2.541)
C6: force (-0.1576, -0.1045, 0.1372); at (1.159, -1.022, 0.071)
O7: force (0.1770, 0.0679, -0.1125); at (3.040, -0.645, -0.745)
O8: force (0.0052, 0.0378, -0.0716); at (-1.152, -1.452, -0.773)
C9: force (0.0492, -0.0298, 0.0325); at (-1.126, -0.542, -3.728)
C10: force (-0.1358, -0.0526, -0.0217); at (-0.857, 2.268, -4.014)
C11: force (0.0715, -0.0353, -0.0192); at (-3.665, 3.842, -3.594)
C12: force (0.2982, 0.3865, 0.3223); at (-2.563, 2.992, -6.238)
H13: force (-0.0255, 0.0022, -0.0156); at (-0.853, -2.479, 6.092)
H14: force (0.0036, -0.0034, 0.0350); at (0.124, -2.922, 9.084)
H15: force (0.0346, -0.0448, -0.0134); at (4.688, -3.213, 3.036)
H16: force (0.0264, 0.0392, 0.0050); at (4.128, -0.220, 3.602)
H17: force (-0.0337, 0.0126, 0.0210); at (0.671, -1.480, -4.614)
H18: force (0.0003, 0.0165, 0.0022); at (-2.778, -1.568, -4.436)
H19: force (0.0478, 0.0242, 0.0061); at (0.717, 3.208, -3.476)
H20: force (-0.0050, 0.0025, -0.0190); at (-3.242, 5.561, -2.543)
H21: force (-0.0150, -0.0117, 0.0032); at (-4.928, 2.622, -2.648)
H22: force (-0.0492, -0.0660, 0.0026); at (-1.353, 5.027, -6.974)
H23: force (-0.2372, -0.2613, -0.2877); at (-3.382, 2.147, -7.193)

## C=C/C=C/C=C\c1ccc(C(F)(F)F)cc1

Energy above the relaxed shape: 0.0151 hartree

C1: force (-0.0132, 0.0254, -0.0053); at (4.280, -3.874, 8.619)
C2: force (0.0229, -0.0367, -0.0096); at (3.086, -3.086, 6.499)
C3: force (-0.0124, 0.0017, -0.0048); at (1.976, -0.662, 6.122)
C4: force (0.0027, 0.0127, 0.0027); at (0.783, -0.003, 3.961)
C5: force (0.0025, -0.0011, 0.0187); at (-0.414, 2.447, 3.628)
C6: force (-0.0128, -0.0046, -0.0398); at (-1.439, 3.418, 1.543)
C7: force (0.0053, 0.0202, 0.0368); at (-1.449, 2.188, -1.057)
C8: force (-0.0202, -0.0210, -0.0504); at (0.725, 1.034, -1.932)
C9: force (0.0200, -0.0049, -0.0118); at (0.666, -0.048, -4.370)
C10: force (0.0282, 0.0045, 0.0353); at (-1.511, 0.101, -5.904)
C11: force (-0.0010, -0.0235, -0.0423); at (-1.508, -1.061, -8.380)
F12: force (-0.0193, -0.0045, 0.0151); at (0.623, -0.560, -9.768)
F13: force (0.0101, 0.0106, 0.0047); at (-1.743, -3.622, -8.305)
F14: force (0.0038, 0.0063, -0.0050); at (-3.505, -0.316, -9.740)
C15: force (-0.0313, 0.0127, -0.0029); at (-3.610, 1.306, -4.976)
C16: force (0.0194, -0.0133, -0.0027); at (-3.571, 2.391, -2.592)
H17: force (0.0019, -0.0072, -0.0028); at (5.154, -5.675, 8.865)
H18: force (0.0016, -0.0031, 0.0050); at (4.365, -2.536, 10.163)
H19: force (-0.0056, 0.0106, 0.0108); at (3.135, -4.397, 4.859)
H20: force (0.0006, 0.0065, 0.0036); at (1.984, 0.605, 7.710)
H21: force (0.0000, -0.0069, -0.0032); at (0.749, -1.281, 2.387)
H22: force (0.0022, -0.0017, -0.0006); at (-0.583, 3.590, 5.328)
H23: force (0.0041, -0.0050, 0.0044); at (-2.435, 5.226, 1.592)
H24: force (0.0211, 0.0027, 0.0182); at (2.401, 0.871, -0.907)
H25: force (-0.0248, 0.0122, 0.0160); at (2.414, -0.951, -5.229)
H26: force (0.0146, -0.0035, 0.0047); at (-5.365, 1.490, -6.087)
H27: force (-0.0206, 0.0109, 0.0051); at (-5.155, 3.325, -1.851)

## N#Cc1ccc([C@H]2C=C(O)C2)cc1

Energy above the relaxed shape: 0.0124 hartree

N1: force (0.0089, -0.0277, 0.0264); at (2.825, -7.566, 6.342)
C2: force (-0.0158, 0.0440, -0.0406); at (2.377, -6.053, 4.873)
C3: force (0.0195, -0.0298, 0.0156); at (1.747, -4.087, 3.003)
C4: force (0.0067, -0.0276, 0.0439); at (-0.475, -2.723, 3.237)
C5: force (-0.0357, 0.0406, -0.0373); at (-0.968, -0.908, 1.562)
C6: force (0.0142, 0.0183, -0.0273); at (0.603, -0.459, -0.492)
C7: force (-0.0069, -0.0364, 0.0360); at (0.043, 1.679, -2.459)
C8: force (-0.0052, 0.0155, 0.0039); at (-2.696, 1.981, -3.209)
C9: force (0.0112, -0.0205, 0.0031); at (-2.767, 4.360, -2.273)
O10: force (-0.0198, 0.0080, -0.0045); at (-4.447, 6.223, -2.108)
C11: force (-0.0349, -0.0088, -0.0067); at (-0.052, 4.357, -1.275)
C12: force (-0.0067, 0.0144, -0.0087); at (2.834, -1.867, -0.759)
C13: force (-0.0074, -0.0034, 0.0077); at (3.419, -3.684, 1.003)
H14: force (0.0024, -0.0003, -0.0076); at (-1.684, -3.056, 4.876)
H15: force (0.0129, -0.0043, 0.0013); at (-2.766, 0.149, 1.662)
H16: force (0.0115, 0.0012, -0.0100); at (1.312, 1.460, -4.012)
H17: force (0.0049, 0.0014, -0.0004); at (-4.084, 0.768, -4.106)
H18: force (0.0159, 0.0016, 0.0072); at (-6.034, 5.763, -2.941)
H19: force (0.0217, 0.0223, -0.0107); at (1.086, 5.667, -2.217)
H20: force (0.0010, -0.0019, 0.0023); at (0.151, 4.476, 0.758)
H21: force (-0.0054, -0.0021, 0.0053); at (4.111, -1.485, -2.337)
H22: force (0.0068, -0.0045, 0.0011); at (5.095, -4.797, 0.831)

## O=C/C=C/C=C/C=C/OC(F)(F)F

Energy above the relaxed shape: 0.1177 hartree

O1: force (0.0437, -0.0572, 0.1330); at (-0.496, -5.838, 9.693)
C2: force (-0.0761, 0.0370, -0.1183); at (-1.247, -5.111, 7.823)
C3: force (0.0324, 0.0241, -0.0133); at (0.255, -3.548, 6.174)
C4: force (0.0540, 0.0159, -0.0034); at (-0.682, -2.599, 4.006)
C5: force (-0.1411, -0.0307, -0.0642); at (0.871, -0.954, 2.304)
C6: force (0.1120, 0.0411, 0.0570); at (-0.291, -0.239, -0.009)
C7: force (0.0408, -0.0920, 0.1444); at (1.093, 1.619, -1.717)
C8: force (-0.0042, 0.0989, -0.1720); at (0.136, 2.201, -3.727)
O9: force (-0.0497, -0.0522, 0.0530); at (1.666, 3.912, -5.624)
C10: force (0.0992, 0.2095, 0.1201); at (0.274, 4.419, -7.730)
F11: force (-0.0313, -0.0179, -0.0097); at (2.053, 6.069, -8.878)
F12: force (0.0138, -0.0338, -0.0102); at (-1.756, 6.014, -7.194)
F13: force (-0.0588, -0.1412, -0.1124); at (-0.209, 2.724, -9.036)
H14: force (0.0279, 0.0058, 0.0073); at (-3.325, -5.532, 7.114)
H15: force (-0.0324, -0.0083, -0.0083); at (2.266, -3.077, 6.809)
H16: force (-0.0206, -0.0021, -0.0068); at (-2.505, -3.133, 3.404)
H17: force (0.0743, 0.0214, 0.0208); at (2.627, -0.439, 2.696)
H18: force (-0.0607, -0.0192, -0.0122); at (-2.089, -0.660, -0.453)
H19: force (0.0131, 0.0113, 0.0037); at (3.038, 1.859, -1.296)
H20: force (-0.0362, -0.0106, -0.0086); at (-1.671, 2.007, -4.428)

## CSCC(=O)/C=C(/O)N(C)C

Energy above the relaxed shape: 0.2731 hartree

C1: force (-0.0500, 0.0356, 0.0038); at (4.492, 0.472, -4.860)
S2: force (-0.0356, -0.0010, 0.0200); at (1.433, -0.582, -6.021)
C3: force (0.0919, -0.1605, -0.2765); at (0.405, -2.896, -3.437)
C4: force (0.1651, 0.0413, 0.1490); at (0.195, -2.129, -1.134)
O5: force (-0.0271, -0.0152, -0.0299); at (2.163, -1.765, 0.333)
C6: force (-0.2063, -0.0303, -0.0370); at (-1.967, -1.292, -0.533)
C7: force (0.0991, 0.0989, 0.0181); at (-2.808, -0.361, 1.616)
O8: force (-0.1662, -0.0104, 0.0589); at (-4.911, -0.841, 2.450)
N9: force (-0.0272, 0.0012, -0.0986); at (-1.488, 1.464, 2.884)
C10: force (0.0426, -0.0022, 0.1354); at (-1.594, 1.665, 5.402)
C11: force (-0.0097, -0.0605, 0.0235); at (0.440, 3.073, 1.572)
H12: force (0.0046, -0.0195, 0.0327); at (4.770, 2.175, -6.172)
H13: force (0.0442, -0.0305, -0.0038); at (5.532, -1.052, -5.443)
H14: force (0.0146, 0.0083, -0.0291); at (4.249, 0.628, -2.733)
H15: force (0.0311, 0.0584, 0.0442); at (-0.976, -4.515, -4.611)
H16: force (-0.0611, 0.0355, 0.0321); at (2.828, -4.479, -4.056)
H17: force (0.0478, 0.0319, 0.0300); at (-3.748, -2.294, -1.709)
H18: force (0.0404, -0.0386, -0.0146); at (-6.003, 0.648, 3.086)
H19: force (-0.0223, 0.0290, -0.0075); at (0.249, 0.680, 6.207)
H20: force (0.0100, -0.0251, -0.0384); at (-1.860, 3.563, 6.540)
H21: force (-0.0154, -0.0064, -0.0153); at (-2.892, 0.478, 6.449)
H22: force (0.0105, 0.0446, -0.0035); at (0.202, 4.614, 2.779)
H23: force (0.0296, 0.0090, -0.0080); at (2.024, 1.948, 2.142)
H24: force (-0.0107, 0.0064, 0.0145); at (0.344, 3.119, -0.506)

## COC[C@H](CS(C)(=O)=O)N=O

Energy above the relaxed shape: 0.1829 hartree

C1: force (0.0933, -0.0679, -0.0581); at (2.206, -4.119, -2.075)
O2: force (-0.0771, -0.0553, 0.0986); at (0.530, -2.652, -1.153)
C3: force (-0.0450, 0.2428, -0.0307); at (0.147, -0.791, -2.517)
C4: force (0.0293, -0.0868, 0.0260); at (-2.259, 1.027, -1.497)
C5: force (0.0504, -0.0334, 0.0010); at (-2.342, 1.324, 1.298)
S6: force (-0.0487, 0.0948, -0.1136); at (0.116, 3.120, 2.765)
C7: force (0.0765, 0.0052, -0.0318); at (2.442, 1.049, 3.348)
O8: force (-0.0049, -0.0518, 0.0905); at (0.807, 4.857, 0.429)
O9: force (0.0188, -0.0137, -0.0119); at (-0.872, 4.256, 5.058)
N10: force (0.2914, 0.1489, -0.2906); at (-4.698, -0.318, -2.519)
O11: force (-0.2892, -0.1497, 0.2808); at (-6.047, -1.020, -1.291)
H12: force (0.0043, -0.0211, 0.0158); at (2.337, -5.818, -1.055)
H13: force (0.0244, 0.0028, 0.0063); at (3.983, -3.142, -2.107)
H14: force (-0.0156, 0.0007, 0.0021); at (2.058, -4.632, -4.091)
H15: force (0.0101, -0.0228, -0.0103); at (-0.356, -0.802, -4.500)
H16: force (-0.0242, -0.0489, -0.0185); at (1.711, 0.983, -2.182)
H17: force (0.0027, 0.0526, -0.0287); at (-2.105, 2.636, -2.519)
H18: force (-0.0592, 0.0368, 0.0202); at (-3.951, 2.162, 1.857)
H19: force (-0.0001, -0.0110, -0.0007); at (-2.347, -0.470, 2.278)
H20: force (-0.0164, -0.0296, -0.0121); at (3.976, 2.450, 4.043)
H21: force (-0.0031, -0.0206, 0.0151); at (1.848, -0.063, 4.889)
H22: force (-0.0178, 0.0281, 0.0506); at (3.094, -0.054, 1.466)